# Enthalpies of isomers (computed, isolated molecules, 298.15 K, ±0.012 eV)

## C14H13F3S

| isomer | ΔH relative to the lowest isomer listed (eV) |
| --- | --- |
| CS/C=C/C=C\C=C\c1ccc(C(F)(F)F)cc1 | 0.000 |
| CS/C=C/C=C/C=C/c1ccc(C(F)(F)F)cc1 | 0.005 |
| CS/C=C/C=C/C=C\c1ccc(C(F)(F)F)cc1 | 0.043 |
| CS/C=C/C=C\C=C/c1ccc(C(F)(F)F)cc1 | 0.147 |

## C13H23NO2S

| isomer | ΔH relative to the lowest isomer listed (eV) |
| --- | --- |
| NS(=O)(=O)[C@@H]1CC[C@H]2CCC[C@@H]3CCCC[C@@]321 | 0.000 |
| NS(=O)(=O)[C@@H]1CC[C@@H]2CCC[C@H]3CCCC[C@]321 | 0.152 |
| NS(=O)(=O)[C@@H]1CC[C@@H]2CCC[C@@H]3CCCC[C@@]321 | 0.199 |
| NS(=O)(=O)[C@@H]1CC[C@@H]2CCC[C@H]3CCCC[C@@]321 | 0.876 |